# Calculated reaction thermochemistry (gas phase, 298.15 K, ±0.6 kcal/mol)

reaction                                     type                                           heat of reaction (kcal/mol)
CC(C)C1C=CNC=C1 + Br → CC(C)C1C=CNC(Br)C1    addition of hydrogen bromide to the C=C bond   -15.2
CC1C=CNC=C1 + Cl → CC1C=CNC(Cl)C1            addition of hydrogen chloride to the C=C bond  -14.1
CCC1C=CNC=C1 + ClCl → ClCCC1C=CNC=C1 + Cl    chlorination of a saturated carbon             -29.2
COC1C=CNC=C1 + ClCl → ClCOC1C=CNC=C1 + Cl    chlorination of a saturated carbon             -32.4
COCC1C=CNC=C1 + Br → COCC1C=CNC(Br)C1        addition of hydrogen bromide to the C=C bond   -16.3
CSC1C=CNC=C1 + Cl → CSC1C=CNC(Cl)C1          addition of hydrogen chloride to the C=C bond  -10.1
ClC1C=CNC=C1 + O → OC1CC(Cl)C=CN1            addition of water to the C=C bond              -7.6
FC(F)C1C=CNC=C1 + O → OC1CC(C(F)F)C=CN1      addition of water to the C=C bond              -9.1
FC1C=CNC=C1 + O → OC1CC(F)C=CN1              addition of water to the C=C bond              -7.7
FCC1C=CNC=C1 + Cl → FCC1C=CNC(Cl)C1          addition of hydrogen chloride to the C=C bond  -13.5
N#CCC1C=CNC=C1 + Br → N#CCC1C=CNCC1Br        addition of hydrogen bromide to the C=C bond   -10.8
NCC1C=CNC=C1 + ClCl → NC(Cl)C1C=CNC=C1 + Cl  chlorination of a saturated carbon             -35.7